Conformers of Nc1scc(Sc2ccoc2)c1C(F)F, calculated (gas phase, atoms numbered as in the SMILES, hydrogens last, from a machine-learned potential, ±0.4 kJ/mol):

conformer: shape | ΔE (kJ/mol)
1: H16-N1-C2-S3 29°; C4-C5-S6-C7 120°; C5-S6-C7-C8 -51°; C5-C12-C13-F14 -141° | 0.00
2: H16-N1-C2-S3 -161°; C4-C5-S6-C7 -115°; C5-S6-C7-C8 -166°; C5-C12-C13-F14 -112° | 1.80
3: H16-N1-C2-S3 174°; C4-C5-S6-C7 114°; C5-S6-C7-C8 -50°; C5-C12-C13-F14 -108° | 1.87
4: H16-N1-C2-S3 -30°; C4-C5-S6-C7 -88°; C5-S6-C7-C8 -62°; C5-C12-C13-F14 -100° | 2.14
5: H16-N1-C2-S3 161°; C4-C5-S6-C7 -14°; C5-S6-C7-C8 -75°; C5-C12-C13-F14 -149° | 3.55